**Conformers, computed (gas phase, atoms numbered as in the SMILES, hydrogens last, ±0.1 kcal/mol)**

**O=[N+]([O-])c1ccc(CC#CO)cc1**

conformer: shape | energy above the lowest (kcal/mol)
1: O1-N2-C4-C5 179°; C6-C7-C8-C9 90° | 0.00
2: O1-N2-C4-C5 179°; C6-C7-C8-C9 -88° | 0.01
3: O1-N2-C4-C5 0°; C6-C7-C8-C9 89° | 0.16

**OB(O)C#CCCF**

1: H9-O1-B2-O3 0°; O1-B2-O3-H10 180°; C5-C6-C7-F8 179° | 0.00
2: H9-O1-B2-O3 180°; O1-B2-O3-H10 0°; C5-C6-C7-F8 65° | 0.51
3: H9-O1-B2-O3 180°; O1-B2-O3-H10 -180°; C5-C6-C7-F8 180° | 0.75

**OB(O)CC#CC(F)F**

1: H10-O1-B2-O3 -180°; O1-B2-O3-H11 0°; O1-B2-C4-C5 1° | 0.00
2: H10-O1-B2-O3 180°; O1-B2-O3-H11 180°; O1-B2-C4-C5 -179° | 2.93
3: H10-O1-B2-O3 0°; O1-B2-O3-H11 0°; O1-B2-C4-C5 -176° | 5.33
4: H10-O1-B2-O3 -2°; O1-B2-O3-H11 3°; O1-B2-C4-C5 -103° | 5.67
5: H10-O1-B2-O3 -178°; O1-B2-O3-H11 178°; O1-B2-C4-C5 -87° | 5.84

**OC#CC[C@H]1CO1**

conformer: shape; energy above the lowest (kcal/mol)
1: C3-C4-C5-C6 95°; 0.00
2: C3-C4-C5-C6 -22°; 0.19
3: C3-C4-C5-C6 95°; 0.28
4: C3-C4-C5-C6 -149°; 0.44

**OC#CCCCO**

conformer: shape | energy above the lowest (kcal/mol)
1: C3-C4-C5-C6 -64°; C4-C5-C6-O7 -64°; C5-C6-O7-H15 172° | 0.00
2: C3-C4-C5-C6 -53°; C4-C5-C6-O7 -56°; C5-C6-O7-H15 79° | 0.00
3: C3-C4-C5-C6 179°; C4-C5-C6-O7 62°; C5-C6-O7-H15 -179° | 0.41
4: C3-C4-C5-C6 179°; C4-C5-C6-O7 -61°; C5-C6-O7-H15 -66° | 0.66
5: C3-C4-C5-C6 -63°; C4-C5-C6-O7 -179°; C5-C6-O7-H15 -177° | 0.67

**OC#CCO**

conformer: shape; energy above the lowest (kcal/mol)
1: C3-C4-O5-H9 -47°; 0.00
2: C3-C4-O5-H9 -178°; 2.29